Conformers, computed (gas phase, atoms numbered as in the SMILES, hydrogens last, from a machine-learned potential, ±0.1 kcal/mol)

**C=C[C@H](OC/C=C/Oc1ccccc1)C(F)(F)F**

conformer: shape | relative energy (kcal/mol)
1: C1-C2-C3-O4 -126°; C2-C3-O4-C5 70°; C3-O4-C5-C6 66°; O4-C5-C6-C7 -115°; C6-C7-O8-C9 156° | 0.00
2: C1-C2-C3-O4 8°; C2-C3-O4-C5 85°; C3-O4-C5-C6 69°; O4-C5-C6-C7 -122°; C6-C7-O8-C9 -155° | 0.45
3: C1-C2-C3-O4 -121°; C2-C3-O4-C5 78°; C3-O4-C5-C6 79°; O4-C5-C6-C7 20°; C6-C7-O8-C9 155° | 0.74
4: C1-C2-C3-O4 -122°; C2-C3-O4-C5 76°; C3-O4-C5-C6 -175°; O4-C5-C6-C7 -116°; C6-C7-O8-C9 -152° | 1.14
5: C1-C2-C3-O4 6°; C2-C3-O4-C5 87°; C3-O4-C5-C6 -168°; O4-C5-C6-C7 7°; C6-C7-O8-C9 151° | 1.29

**C=C[C@H](OC/C=C\Oc1ccccc1)C(F)(F)F**

1: C1-C2-C3-O4 -136°; C2-C3-O4-C5 137°; C3-O4-C5-C6 -74°; O4-C5-C6-C7 108°; C6-C7-O8-C9 -142° | 0.00
2: C1-C2-C3-O4 -130°; C2-C3-O4-C5 140°; C3-O4-C5-C6 -71°; O4-C5-C6-C7 107°; C6-C7-O8-C9 154° | 0.05
3: C1-C2-C3-O4 8°; C2-C3-O4-C5 83°; C3-O4-C5-C6 -173°; O4-C5-C6-C7 122°; C6-C7-O8-C9 -150° | 0.50
4: C1-C2-C3-O4 -3°; C2-C3-O4-C5 145°; C3-O4-C5-C6 -170°; O4-C5-C6-C7 -118°; C6-C7-O8-C9 -155° | 1.39
5: C1-C2-C3-O4 -131°; C2-C3-O4-C5 143°; C3-O4-C5-C6 -174°; O4-C5-C6-C7 -128°; C6-C7-O8-C9 -153° | 1.88